**Conformers, calculated (gas phase, atoms numbered as in the SMILES, hydrogens last, ±0.4 kJ/mol)**

C=C[C@@H](S/C=C/c1ccc(C)cc1)c1ccco1:

| conformer | shape | energy above the lowest (kJ/mol) |
| --- | --- | --- |
| 1 | C1-C2-C3-S4 111°; C2-C3-S4-C5 -65°; C3-S4-C5-C6 -144°; C5-C6-C7-C8 9°; C2-C3-C14-C15 126° | 0.00 |
| 2 | C1-C2-C3-S4 -1°; C2-C3-S4-C5 71°; C3-S4-C5-C6 -151°; C5-C6-C7-C8 12°; C2-C3-C14-C15 -24° | 0.01 |
| 3 | C1-C2-C3-S4 108°; C2-C3-S4-C5 172°; C3-S4-C5-C6 141°; C5-C6-C7-C8 -12°; C2-C3-C14-C15 129° | 0.63 |
| 4 | C1-C2-C3-S4 107°; C2-C3-S4-C5 169°; C3-S4-C5-C6 145°; C5-C6-C7-C8 172°; C2-C3-C14-C15 128° | 0.76 |
| 5 | C1-C2-C3-S4 116°; C2-C3-S4-C5 64°; C3-S4-C5-C6 79°; C5-C6-C7-C8 -3°; C2-C3-C14-C15 -14° | 4.25 |

C=C[C@@H](S/C=C\c1ccc(C)cc1)c1ccco1:

| conformer | shape | energy above the lowest (kJ/mol) |
| --- | --- | --- |
| 1 | C1-C2-C3-S4 113°; C2-C3-S4-C5 -65°; C3-S4-C5-C6 -160°; C5-C6-C7-C8 158°; C2-C3-C14-C15 128° | 0.00 |
| 2 | C1-C2-C3-S4 115°; C2-C3-S4-C5 -62°; C3-S4-C5-C6 175°; C5-C6-C7-C8 -165°; C2-C3-C14-C15 130° | 0.82 |
| 3 | C1-C2-C3-S4 -128°; C2-C3-S4-C5 58°; C3-S4-C5-C6 169°; C5-C6-C7-C8 18°; C2-C3-C14-C15 117° | 1.25 |
| 4 | C1-C2-C3-S4 115°; C2-C3-S4-C5 73°; C3-S4-C5-C6 -174°; C5-C6-C7-C8 -173°; C2-C3-C14-C15 -6° | 2.21 |
| 5 | C1-C2-C3-S4 111°; C2-C3-S4-C5 -63°; C3-S4-C5-C6 -48°; C5-C6-C7-C8 146°; C2-C3-C14-C15 129° | 4.61 |

CC(=O)NN(Br)C(=O)O:

| conformer | shape | energy above the lowest (kJ/mol) |
| --- | --- | --- |
| 1 | C1-C2-N4-N5 177°; C2-N4-N5-Br6 78°; N4-N5-C7-O8 -26°; N5-C7-O9-H14 175° | 0.00 |
| 2 | C1-C2-N4-N5 13°; C2-N4-N5-Br6 89°; N4-N5-C7-O8 -162°; N5-C7-O9-H14 176° | 1.05 |
| 3 | C1-C2-N4-N5 8°; C2-N4-N5-Br6 91°; N4-N5-C7-O8 14°; N5-C7-O9-H14 -177° | 1.47 |
| 4 | C1-C2-N4-N5 12°; C2-N4-N5-Br6 76°; N4-N5-C7-O8 166°; N5-C7-O9-H14 -177° | 2.51 |
| 5 | C1-C2-N4-N5 -21°; C2-N4-N5-Br6 -84°; N4-N5-C7-O8 160°; N5-C7-O9-H14 7° | 5.80 |

O=C(O)C[C@H]1CC[C@@H](Cl)CC1:

| conformer | shape | energy above the lowest (kJ/mol) |
| --- | --- | --- |
| 1 | O1-C2-O3-H12 1°; O1-C2-C4-C5 16°; C2-C4-C5-C6 70°; C4 on C5 equatorial; Cl9 on C8 axial | 0.00 |
| 2 | O1-C2-O3-H12 0°; O1-C2-C4-C5 -115°; C2-C4-C5-C6 59°; C4 on C5 equatorial; Cl9 on C8 axial | 3.02 |
| 3 | O1-C2-O3-H12 -1°; O1-C2-C4-C5 85°; C2-C4-C5-C6 -61°; C4 on C5 equatorial; Cl9 on C8 axial | 7.58 |
| 4 | O1-C2-O3-H12 -1°; O1-C2-C4-C5 -57°; C2-C4-C5-C6 175°; C4 on C5 axial; Cl9 on C8 equatorial | 8.12 |
| 5 | O1-C2-O3-H12 0°; O1-C2-C4-C5 0°; C2-C4-C5-C6 -64°; C4 on C5 equatorial; Cl9 on C8 axial | 8.25 |

O=C(O)C[C@H]1CC[C@H](Cl)CC1:

| conformer | shape | energy above the lowest (kJ/mol) |
| --- | --- | --- |
| 1 | O1-C2-O3-H12 1°; O1-C2-C4-C5 15°; C2-C4-C5-C6 68°; C4 on C5 equatorial; Cl9 on C8 equatorial | 0.00 |
| 2 | O1-C2-O3-H12 0°; O1-C2-C4-C5 116°; C2-C4-C5-C6 179°; C4 on C5 equatorial; Cl9 on C8 equatorial | 2.36 |
| 3 | O1-C2-O3-H12 0°; O1-C2-C4-C5 -79°; C2-C4-C5-C6 -60°; C4 on C5 equatorial; Cl9 on C8 equatorial | 5.79 |
| 4 | O1-C2-O3-H12 -1°; O1-C2-C4-C5 -16°; C2-C4-C5-C6 167°; C4 on C5 axial; Cl9 on C8 axial | 8.03 |
| 5 | O1-C2-O3-H12 -180°; O1-C2-C4-C5 10°; C2-C4-C5-C6 70°; C4 on C5 equatorial; Cl9 on C8 equatorial | 20.54 |

c1csc(-c2cc(-c3ccncc3)on2)c1:

| conformer | shape | energy above the lowest (kJ/mol) |
| --- | --- | --- |
| 1 | S3-C4-C5-C6 180°; C6-C7-C8-C9 180° | 0.00 |
| 2 | S3-C4-C5-C6 0°; C6-C7-C8-C9 -180° | 1.51 |